# Proton affinities (calculated, gas phase, 298.15 K, ±3 kJ/mol)

## COCC(=O)CC(O)C1CO1

ion formed: atom | proton affinity (kJ/mol)
COCC(=[OH+])CC(O)C1CO1: O | 886.7
C[OH+]CC(=O)CC(O)C1CO1: O | 865.5

## COCC(O)CC(C)=O

C[OH+]CC(O)CC(C)=O: O | 898.1
COCC(O)CC(C)=[OH+]: O | 896.9

## COc1ccc(C(O)CC(=O)CCCO)cc1

COc1ccc(C(O)CC(=[OH+])CCCO)cc1: O | 919.4
COc1ccc(C([OH2+])CC(=O)CCCO)cc1: O | 900.6
C[OH+]c1ccc(C(O)CC(=O)CCCO)cc1: O | 851.6

## COc1ccc(C(O)CC(=O)CO)cc1

COc1ccc(C([OH2+])CC(=O)CO)cc1: O | 870.3
COc1ccc(C(O)CC(=[OH+])CO)cc1: O | 863.0
C[OH+]c1ccc(C(O)CC(=O)CO)cc1: O | 786.9

## COc1ccc(C(O)CC(C)=O)cc1

COc1ccc(C(O)CC(C)=[OH+])cc1: O | 889.6
C[OH+]c1ccc(C(O)CC(C)=O)cc1: O | 795.1

## COc1ccc(CC(=O)CC(O)Cl)cc1

COc1ccc(CC(=[OH+])CC(O)Cl)cc1: O | 868.2
C[OH+]c1ccc(CC(=O)CC(O)Cl)cc1: O | 785.3

## COc1ccc(CC(=O)CC(O)NC(C)=O)cc1

COc1ccc(CC(=O)CC(O)NC(C)=[OH+])cc1: O | 914.8

## COc1ccc(CC(=O)CC(O)[SiH3])cc1

COc1ccc(CC(=[OH+])CC(O)[SiH3])cc1: O | 890.0
C[OH+]c1ccc(CC(=O)CC(O)[SiH3])cc1: O | 788.3